Isomers (computed, gas phase, 298.15 K):

C8H15NO3 (±0.5 kcal/mol):

isomer: relative enthalpy (kcal/mol)
CN(/C=C/CC(=O)O)CCCO: 0.0
CN(C)/C=C/C(=O)OCCCO: 2.6
COCCN(C)/C=C/OC(C)=O: 23.3
COCCN(C)/C=C/CC(=O)O: 13.2

C8H11NO (±0.2 kcal/mol):

C#CC/C=C/N[C@H](O)C=C: 0.0
C#CC/C=C\N[C@H](O)C=C: 1.0

C12H13NO3 (±0.3 kcal/mol):

C=CCC(=O)O/N=C/c1ccc(OC)cc1: 0.0
C=CCC(=O)O/N=C\c1ccc(OC)cc1: 1.6

C8H10OS (±0.2 kcal/mol):

C#CC/C=C/C=C\[S@](C)=O: 1.7
C#CC/C=C/C=C/[S@](C)=O: 0.0
C#CC/C=C\C=C/[S@](C)=O: 4.2
C#CC/C=C\C=C\[S@](C)=O: 1.1